Conformers, calculated (isolated molecules, atoms numbered as in the SMILES, hydrogens last, ±0.4 kJ/mol)

**c1ccc(CSc2cncnn2)nc1**

| conformer | shape | relative energy (kJ/mol) |
| --- | --- | --- |
| 1 | C3-C4-C5-S6 105°; C4-C5-S6-C7 -82°; C5-S6-C7-C8 174° | 0.0 |
| 2 | C3-C4-C5-S6 108°; C4-C5-S6-C7 -79°; C5-S6-C7-C8 174° | 0.1 |
| 3 | C3-C4-C5-S6 87°; C4-C5-S6-C7 180°; C5-S6-C7-C8 -178° | 7.3 |
| 4 | C3-C4-C5-S6 55°; C4-C5-S6-C7 67°; C5-S6-C7-C8 7° | 9.1 |
| 5 | C3-C4-C5-S6 146°; C4-C5-S6-C7 82°; C5-S6-C7-C8 -166° | 10.6 |

**COc1[nH]c(C(=O)NC2CCC2)cc1OC(=O)c1cnco1**

| conformer | shape | relative energy (kJ/mol) |
| --- | --- | --- |
| 1 | C1-O2-C3-N4 -71°; N4-C5-C6-O7 1°; C5-C6-N8-C9 -179°; C6-N8-C9-C10 128°; C13-C14-O15-C16 119° | 0.0 |
| 2 | C1-O2-C3-N4 71°; N4-C5-C6-O7 -2°; C5-C6-N8-C9 -177°; C6-N8-C9-C10 -151°; C13-C14-O15-C16 -120° | 1.4 |
| 3 | C1-O2-C3-N4 -151°; N4-C5-C6-O7 0°; C5-C6-N8-C9 178°; C6-N8-C9-C10 152°; C13-C14-O15-C16 35° | 1.6 |
| 4 | C1-O2-C3-N4 -152°; N4-C5-C6-O7 -4°; C5-C6-N8-C9 -179°; C6-N8-C9-C10 -143°; C13-C14-O15-C16 48° | 1.8 |
| 5 | C1-O2-C3-N4 -153°; N4-C5-C6-O7 0°; C5-C6-N8-C9 179°; C6-N8-C9-C10 -109°; C13-C14-O15-C16 65° | 2.0 |

**O[C@@H]1O[C@@H]1C1CCC1**

| conformer | shape | relative energy (kJ/mol) |
| --- | --- | --- |
| 1 | H9-O1-C2-O3 48°; O3-C4-C5-C6 75° | 0.0 |
| 2 | H9-O1-C2-O3 -81°; O3-C4-C5-C6 84° | 2.2 |
| 3 | H9-O1-C2-O3 38°; O3-C4-C5-C6 85° | 2.3 |
| 4 | H9-O1-C2-O3 -85°; O3-C4-C5-C6 -132° | 10.6 |